## Reaction thermochemistry, computed (isolated molecules, 298.15 K, ±0.03 eV)

reaction: type | ΔH (eV)
- BrC1CCCCCN1 + Cl (hydrogen chloride) -> ClC1CCCCCN1 + Br (hydrogen bromide): exchange of bromine for chlorine | 0.048
- CC(CF)CCO + C (methane) -> CCCF + CCCO (1-propanol): exchange of groups with methane | 0.184
- C#CCC=CC(C)C + Br (hydrogen bromide) -> C#CCCC(Br)C(C)C: addition of hydrogen bromide to the C=C bond | -0.802
- OCC1CCCCO1 + ClCl (chlorine) -> OC(Cl)C1CCCCO1 + Cl (hydrogen chloride): chlorination of a saturated carbon | -1.426
- FC(F)c1ccc[nH]1 + ClCl (chlorine) -> FC(F)(Cl)c1ccc[nH]1 + Cl (hydrogen chloride): chlorination of a saturated carbon | -1.240
- O=C(CS)OCCO + C (methane) -> CCOC(=O)CS + CO (methanol): exchange of groups with methane | 0.239
- CCC=NCOC(C)=O + ClCl (chlorine) -> CC(=O)OCN=CC(C)Cl + Cl (hydrogen chloride): chlorination of a saturated carbon | -1.279
- CC(C)C(C)(C)CCl + O (water) -> CC(C)C(C)(C)CO + Cl (hydrogen chloride): exchange of chlorine for hydroxyl | 0.304
- NC1Cc2nsnc2C1 + ClCl (chlorine) -> NC1(Cl)Cc2nsnc2C1 + Cl (hydrogen chloride): chlorination of a saturated carbon | -1.534
- c1cc2csnc2cn1 + ClCl (chlorine) -> Clc1cc2csnc2cn1 + Cl (hydrogen chloride): chlorination of the aromatic ring | -1.278
- COCC(OC)OC + C (methane) -> CCOC + COCOC: exchange of groups with methane | 0.191
- COC1Cc2conc21 + ClCl (chlorine) -> COC1(Cl)Cc2conc21 + Cl (hydrogen chloride): chlorination of a saturated carbon | -1.398